# Computed reaction enthalpies from bond strengths (isolated molecules, 298.15 K, bond dissociation enthalpies in kJ/mol, ±2 kJ/mol)

NC(=O)CCCON=O + ammonia (N) -> NCCC(N)=O + methyl nitrite (CON=O)
Broken: C-C in NC(=O)CCCON=O 373.3, N-H in ammonia (N) 448.6
Formed: C-N in NCCC(N)=O 368.2, C-H in methyl nitrite (CON=O) 407.0
ΔH = 821.9 - 775.2 = 46.7 kJ/mol

CC(=O)Nc1ccc(C(N)=O)o1 + hydrogen chloride (Cl) -> chloromethane (CCl) + NC(=O)c1ccc(NC=O)o1
Broken: C-C in CC(=O)Nc1ccc(C(N)=O)o1 375.8, Cl-H in hydrogen chloride (Cl) 431.1
Formed: C-Cl in chloromethane (CCl) 349.7, C-H in NC(=O)c1ccc(NC=O)o1 398.6
ΔH = 806.9 - 748.3 = 58.6 kJ/mol